Reaction thermochemistry (computed, isolated molecules, 298.15 K, machine-learned potential, ±3 kJ/mol):

reaction	ΔH (kJ/mol)
CSC1CN1C1CC1 + hydrogen ([H][H]) → CCCN1CC1SC	-153.7
CSC1CN1C1CC1 + chlorine (ClCl) → ClCSC1CN1C1CC1 + hydrogen chloride (Cl)	-117.7
CSC1CN1C1CC1 + hydrogen peroxide (OO) → CS(=O)C1CN1C1CC1 + water (O)	-214.2
CSC1CN1C1CC1 + chlorine (ClCl) → CSC1C(Cl)N1C1CC1 + hydrogen chloride (Cl)	-122.6
CSC1CN1C1CC1 + hydrogen ([H][H]) → CSC1CN1C(C)C	-169.1